**Computed bond strengths (gas phase, 298.15 K, some bonds left out, machine-learned potential, ±0.5 kcal/mol)**

**C#CCC(O)C(=O)CO**

bond: radicals formed, bond dissociation enthalpy (kcal/mol)
- C-C: C#C[CH2] + O=C([CH]O)CO, 60.5
- C-H: C#CCC(O)C(=O)[CH]O + [H] (hydrogen atom), 79.8
- C-H: C#CC[C](O)C(=O)CO + [H] (hydrogen atom), 80.6
- C-C: C#CC[CH]O + O=[C]CO, 82.6
- C-C: C#CCC(O)[C]=O + [CH2]O, 83.7
- C-O: C#CCC(O)C([CH2])=O + [OH] (hydroxyl radical), 88.3
- C-O: C#CC[CH]C(=O)CO + [OH] (hydroxyl radical), 88.3
- C-H: C#C[CH]C(O)C(=O)CO + [H] (hydrogen atom), 89.4
- O-H: C#CCC(O)C(=O)C[O] + [H] (hydrogen atom), 107.1
- O-H: C#CCC([O])C(=O)CO + [H] (hydrogen atom), 107.7
- C-C: [C]#C + [CH2]C(O)C(=O)CO, 125.3
- C-H: [C]#CCC(O)C(=O)CO + [H] (hydrogen atom), 133.8

**C=CC(O)C(=O)CO**

- C-C: C=C[CH]O + O=[C]CO, 67.4
- C-H: C=C[C](O)C(=O)CO + [H] (hydrogen atom), 69.6
- C-O: C=C[CH]C(=O)CO + [OH] (hydroxyl radical), 75.7
- C-H: C=CC(O)C(=O)[CH]O + [H] (hydrogen atom), 80.2
- C-C: [CH]=C (vinyl radical) + O=C([CH]O)CO, 81.9
- C-O: [CH2]C(=O)C(O)C=C + [OH] (hydroxyl radical), 88.5
- O-H: C=CC(O)C(=O)C[O] + [H] (hydrogen atom), 108.1
- O-H: C=CC([O])C(=O)CO + [H] (hydrogen atom), 108.2
- C-H: C=[C]C(O)C(=O)CO + [H] (hydrogen atom), 109.7
- C-H: [CH]=CC(O)C(=O)CO + [H] (hydrogen atom), 111.6

**C=CCC(O)C(=O)CO**

- C-C: [CH2]C=C (allyl radical) + O=C([CH]O)CO, 58.0
- C-H: C=CC[C](O)C(=O)CO + [H] (hydrogen atom), 79.0
- C-H: C=CCC(O)C(=O)[CH]O + [H] (hydrogen atom), 80.4
- C-C: C=CC[CH]O + O=[C]CO, 82.8
- C-C: C=CCC(O)[C]=O + [CH2]O, 84.4
- C-H: C=C[CH]C(O)C(=O)CO + [H] (hydrogen atom), 86.9
- C-O: C=CC[CH]C(=O)CO + [OH] (hydroxyl radical), 88.4
- C-O: [CH2]C(=O)C(O)CC=C + [OH] (hydroxyl radical), 89.4
- C-C: [CH]=C (vinyl radical) + [CH2]C(O)C(=O)CO, 101.8
- O-H: C=CCC(O)C(=O)C[O] + [H] (hydrogen atom), 107.4
- O-H: C=CCC([O])C(=O)CO + [H] (hydrogen atom), 108.1
- C-H: C=[C]CC(O)C(=O)CO + [H] (hydrogen atom), 108.9
- C-H: [CH]=CCC(O)C(=O)CO + [H] (hydrogen atom), 110.9